## Enthalpies of homolysis (calculated, isolated molecules, 298.15 K, machine-learned potential, ±2 kJ/mol)

### C=Cc1cocc1C

bond  radicals formed                        enthalpy of homolysis (kJ/mol)
C-C   [CH]=C (vinyl radical) + Cc1[c]coc1    514.7
C-H   C=Cc1co[c]c1C + [H] (hydrogen atom)    501.3
C-H   C=Cc1[c]occ1C + [H] (hydrogen atom)    499.9
C-H   [CH]=Cc1cocc1C + [H] (hydrogen atom)   463.1
C-C   C=Cc1[c]coc1 + [CH3] (methyl radical)  460.2
C-H   C=[C]c1cocc1C + [H] (hydrogen atom)    435.0
C-H   [CH2]c1cocc1C=C + [H] (hydrogen atom)  382.9

### C=Cc1cocc1C#N

bond  radicals formed                         enthalpy of homolysis (kJ/mol)
C-C   C=Cc1[c]coc1 + [C]#N                    587.1
C-C   [CH]=C (vinyl radical) + N#Cc1[c]coc1   525.2
C-H   C=Cc1co[c]c1C#N + [H] (hydrogen atom)   506.8
C-H   C=Cc1[c]occ1C#N + [H] (hydrogen atom)   506.1
C-H   [CH]=Cc1cocc1C#N + [H] (hydrogen atom)  469.3
C-H   C=[C]c1cocc1C#N + [H] (hydrogen atom)   443.8

### C=Cc1cocc1C=C

bond  radicals formed                         enthalpy of homolysis (kJ/mol)
C-C   [CH]=C (vinyl radical) + C=Cc1[c]coc1   507.6
C-H   C=Cc1[c]occ1C=C + [H] (hydrogen atom)   501.0
C-H   [CH]=Cc1cocc1C=C + [H] (hydrogen atom)  463.7
C-H   C=[C]c1cocc1C=C + [H] (hydrogen atom)   430.2